Conformers (calculated, isolated molecules, atoms numbered as in the SMILES, hydrogens last, machine-learned potential, ±0.4 kJ/mol)

**C[C@@H](CC=O)OC(=O)CO**

{"conformer": "1", "shape": "C1-C2-C3-C4 -72°; C2-C3-C4-O5 -2°; C1-C2-O6-C7 160°; C2-O6-C7-O8 2°; O6-C7-C9-O10 -178°; hydrogen bond O10-H···O8 2.08 Å", "energy_above_the_lowest_kj_per_mol": 0.00}
{"conformer": "2", "shape": "C1-C2-C3-C4 -173°; C2-C3-C4-O5 8°; C1-C2-O6-C7 85°; C2-O6-C7-O8 -4°; O6-C7-C9-O10 175°; hydrogen bond O10-H···O8 2.09 Å", "energy_above_the_lowest_kj_per_mol": 0.40}
{"conformer": "3", "shape": "C1-C2-C3-C4 -72°; C2-C3-C4-O5 -3°; C1-C2-O6-C7 83°; C2-O6-C7-O8 2°; O6-C7-C9-O10 -178°; hydrogen bond O10-H···O8 2.07 Å", "energy_above_the_lowest_kj_per_mol": 1.72}
{"conformer": "4", "shape": "C1-C2-C3-C4 -176°; C2-C3-C4-O5 126°; C1-C2-O6-C7 80°; C2-O6-C7-O8 1°; O6-C7-C9-O10 179°; hydrogen bond O10-H···O8 2.08 Å", "energy_above_the_lowest_kj_per_mol": 5.92}
{"conformer": "5", "shape": "C1-C2-C3-C4 61°; C2-C3-C4-O5 -1°; C1-C2-O6-C7 158°; C2-O6-C7-O8 1°; O6-C7-C9-O10 178°; hydrogen bond O10-H···O8 2.07 Å", "energy_above_the_lowest_kj_per_mol": 6.92}

**ClC/C=N/CCc1ccccc1**

{"conformer": "1", "shape": "Cl1-C2-C3-N4 -127°; C3-N4-C5-C6 106°; N4-C5-C6-C7 -66°; C5-C6-C7-C8 -83°", "energy_above_the_lowest_kj_per_mol": 0.00}
{"conformer": "2", "shape": "Cl1-C2-C3-N4 -127°; C3-N4-C5-C6 105°; N4-C5-C6-C7 -65°; C5-C6-C7-C8 98°", "energy_above_the_lowest_kj_per_mol": 0.04}
{"conformer": "3", "shape": "Cl1-C2-C3-N4 123°; C3-N4-C5-C6 110°; N4-C5-C6-C7 -68°; C5-C6-C7-C8 92°", "energy_above_the_lowest_kj_per_mol": 0.23}
{"conformer": "4", "shape": "Cl1-C2-C3-N4 123°; C3-N4-C5-C6 110°; N4-C5-C6-C7 -69°; C5-C6-C7-C8 87°", "energy_above_the_lowest_kj_per_mol": 0.26}